# Bonds broken and formed, computed (gas phase, 298.15 K, bond dissociation enthalpies in kJ/mol, ±1.8 kJ/mol)

CC=CP(C)C + F -> CF + C=CP(C)C
Broken: C-C in CC=CP(C)C 420, F-H in F 570
Formed: C-F in CF 461, C-H in C=CP(C)C 457
ΔH = 990 - 918 = 72 kJ/mol